## Geometry, computed (gas phase, Å, at the energy minimum)

### C=Cc1nc(OC(C)=O)co1, C7H7NO3

18
C7H7NO3
C -0.107 0.135 0.292
H -0.758 1.168 3.993
C -1.511 0.440 2.145
H -1.597 -1.466 -0.230
C 1.067 -0.239 -1.413
H 2.858 0.497 -2.312
H -2.531 1.000 3.913
H -1.698 2.338 3.080
H 2.831 -1.008 -4.255
C -0.720 -0.873 -0.376
O -0.399 0.796 1.447
N 1.026 0.534 -0.369
C 2.074 -0.233 -2.453
C -1.641 1.291 3.369
C 2.055 -1.052 -3.507
H 1.265 -1.778 -3.637
O 0.046 -1.117 -1.488
O -2.258 -0.433 1.800

Rotational constants (GHz): 4.574, 0.539, 0.484

### C=C(CO/C=C\[C@@H]1CO1)OC(C)=O, C9H12O4

25
C9H12O4
H 3.333 2.288 -1.771
O -0.972 1.464 0.348
H 0.237 -3.164 -1.127
O -0.057 -1.002 1.305
C -1.006 1.028 -0.942
C 0.621 -2.431 -0.427
H -1.646 0.271 3.931
H -0.402 -1.110 3.847
H 2.283 1.787 -3.192
C -0.983 -0.253 2.024
O 2.450 0.362 -1.628
H -2.592 0.225 0.691
H 1.171 -1.655 -0.958
C 1.434 1.307 -1.220
H -0.027 0.708 -2.744
C -1.010 -0.374 3.345
C 2.507 1.694 -2.137
C 0.082 1.006 -1.711
C -1.803 0.732 1.244
H -2.243 1.443 1.940
O -1.690 -1.962 0.085
H 1.511 1.607 -0.183
H 1.304 -2.896 0.279
C -0.520 -1.806 0.309
H -1.982 0.729 -1.310

Rotational constants (GHz): 1.179, 0.563, 0.485

### CO[C@@H]1OCc2cc(C(=O)O)ccc2N1C(C)C, C13H17NO4

35
C13H17NO4
H -1.866 -0.877 1.954
C -1.421 -0.162 1.261
H -0.565 -1.252 -2.206
C 0.835 1.251 0.471
C 2.941 1.413 -0.704
H -1.419 -2.796 -2.131
C -3.549 0.810 1.121
H -2.751 -2.403 0.625
C 0.677 -0.084 0.046
H -1.430 -3.061 1.614
H 0.148 -2.657 -0.241
H -2.222 -1.305 -1.602
C -0.244 1.851 1.314
H 2.078 2.993 0.447
H 3.538 -0.347 -1.772
H 5.688 2.228 -2.040
H -0.984 2.369 0.698
H -1.899 -3.850 0.109
H 1.588 -1.655 -1.132
O 4.984 1.592 -1.867
H 0.164 2.550 2.039
N -0.423 -0.811 0.465
C -1.274 -1.841 -1.627
H -3.297 1.673 1.736
C -0.771 -2.069 -0.205
C -1.774 -2.885 0.596
C 2.785 0.099 -1.140
O 4.284 3.379 -0.717
O -2.419 0.338 0.404
C 1.955 1.972 0.108
H -4.294 1.089 0.383
H -3.954 0.024 1.765
C 1.674 -0.642 -0.772
C 4.103 2.239 -1.070
O -0.886 0.829 2.073

Rotational constants (GHz): 0.851, 0.245, 0.205

### C[Si](C)(C)CC(=S)S, C5H12S2Si

20
C5H12S2Si
C 0.100 -1.279 -0.736
H 0.183 -1.134 -1.816
H 0.545 2.603 0.255
Si -0.473 0.371 0.030
H -1.302 1.037 2.247
C 0.884 1.639 -0.126
S 1.490 -2.609 1.242
C -0.923 0.109 1.816
H -2.377 1.830 -0.561
H -1.727 1.050 -2.002
H -1.695 -0.653 1.922
H 1.768 1.346 0.441
C 1.377 -1.775 -0.156
H -0.060 -0.211 2.400
H -2.762 0.144 -0.896
S 2.764 -1.315 -1.120
H 1.187 1.777 -1.165
C -1.972 0.894 -0.950
H 3.682 -1.820 -0.288
H -0.690 -2.004 -0.536

Rotational constants (GHz): 1.634, 0.788, 0.648

### COc1ccc([C@@H](C=O)CC2CC2)cc1, C13H16O2

31
C13H16O2
H 1.120 1.126 -1.394
H -3.324 -0.330 0.168
C 0.999 -2.764 0.375
H 1.156 0.708 1.967
O -3.211 1.645 2.046
H -1.371 -1.567 -0.625
C 1.900 0.410 -1.620
C -2.353 -0.090 0.570
H 0.822 -3.011 1.438
C 3.305 0.866 -1.345
H 2.097 -1.003 0.706
H 3.183 -0.053 -3.363
H 2.367 -1.673 -1.683
C -4.508 1.385 1.547
H -4.563 1.574 0.473
C 2.805 0.761 -2.762
H 2.620 1.677 -3.301
C 1.541 -1.029 -1.373
C 0.038 -0.523 0.610
H -0.820 1.961 2.778
C -1.236 -0.793 0.121
C -0.923 1.185 2.033
H -4.812 0.357 1.750
C 1.233 -1.296 0.098
C -2.195 0.903 1.533
C 0.174 0.478 1.575
H 3.456 1.852 -0.932
O 0.974 -3.626 -0.468
H 0.681 -1.320 -1.978
H -5.170 2.068 2.068
H 4.013 0.120 -1.012

Rotational constants (GHz): 0.944, 0.323, 0.275

### C=C/C=C(/C)C(=O)[N+](=O)[O-], C6H7NO3

17
C6H7NO3
O -0.708 -1.762 2.855
N -0.085 -0.738 2.635
H -1.512 1.688 -0.558
H 2.099 -1.114 1.087
C 0.293 -0.346 0.205
H 0.894 -2.346 0.734
H -1.672 2.509 -2.861
O 0.813 -0.265 3.309
C -0.968 1.737 -2.592
C 0.071 0.246 -0.992
H -0.340 1.337 -3.377
H 1.814 -1.615 -0.582
H 0.684 -0.103 -1.817
O -1.353 0.855 1.529
C 1.334 -1.417 0.373
C -0.878 1.285 -1.332
C -0.486 0.049 1.386

Rotational constants (GHz): 2.841, 0.785, 0.680